Deprotonation enthalpies, calculated (gas phase, 298.15 K, ±0.5 kcal/mol)

**CC(=O)Oc1ccc(N(C)C)cn1**

ion formed: atom, deprotonation enthalpy (kcal/mol)
[CH2-]C(=O)Oc1ccc(N(C)C)cn1: C, 361.8

**CCCNC(=O)C(CN)CO**

CCC[N-]C(=O)C(CN)CO: N, 351.5
CCCNC(=O)C(CN)C[O-]: O, 356.5
CCCNC(=O)[C-](CN)CO: C, 368.6

**O=C(O)CC=CC[N+](=O)[O-]**

O=C(O)CC=C[CH-][N+](=O)[O-]: C, 330.9
O=C([O-])CC=CC[N+](=O)[O-]: O, 333.6
O=C(O)[CH-]C=CC[N+](=O)[O-]: C, 340.7